Distorted molecules: calculated positions (Å) and forces (meV/Å, ±9); atoms in the order of the SMILES, hydrogens last

**FC(F)(F)O[C@@H]1O[C@H]1CCl**

Energy above the relaxed shape: 11159 meV

atom x y z Fx Fy Fz
F1 -0.390 1.895 2.184 319 1294 -1657
C2 0.846 2.015 1.174 -6537 -22139 22080
F3 1.634 2.389 1.948 10640 310 11539
F4 0.809 2.760 0.495 -6152 27168 -29833
O5 0.862 0.813 0.845 5738 -5362 958
C6 0.039 0.207 0.110 -7681 1219 -4321
O7 -1.149 -0.521 0.823 3575 -433 -1742
C8 -0.100 -1.177 -0.089 -15398 9679 -7259
C9 -0.746 -1.803 -1.509 816 -4631 8218
Cl10 0.589 -1.966 -2.397 4058 -1050 -3438
H11 -0.471 0.886 -0.713 1178 -1273 1525
H12 0.479 -1.717 0.181 12170 -11913 6865
H13 -1.365 -1.218 -1.930 -4542 4463 -2640
H14 -1.353 -2.858 -1.291 1815 2667 -296

**C[S@@](=O)/C=C\[C@@H](O)S**

Energy above the relaxed shape: 222 meV

atom x y z Fx Fy Fz
C1 -2.430 -0.450 0.854 -1865 -1070 555
S2 -1.239 0.714 0.415 2326 1361 465
O3 -0.183 0.740 1.540 -1394 -312 -1098
C4 -0.540 -0.188 -0.962 -644 92 712
C5 0.751 -0.212 -1.274 38 -822 -884
C6 1.927 0.503 -0.675 -1123 187 -21
O7 1.632 1.728 -0.124 -65 860 374
S8 2.816 -0.606 0.388 118 -844 975
H9 -3.184 -0.565 0.046 534 225 382
H10 -2.959 -0.075 1.754 426 -187 -533
H11 -1.987 -1.420 1.060 123 -37 98
H12 -1.295 -0.773 -1.483 287 77 -113
H13 0.994 -0.890 -2.111 47 426 461
H14 2.585 0.711 -1.486 720 19 -642
H15 1.170 1.603 0.726 -16 -170 -249
H16 1.769 -0.863 1.232 489 198 -483